A relaxed molecule, calculated positions (Å). Atoms in no particular order

O1: at (1.398, -1.918, 1.397)
C2: at (-0.657, 0.132, -0.815)
H3: at (-0.632, -1.770, 1.029)
C4: at (-2.879, 1.188, -1.840)
O5: at (2.840, -0.554, 2.437)
C6: at (0.307, -1.780, 0.474)
H7: at (-3.000, 2.216, -1.506)
H8: at (-3.756, 0.622, -1.528)
H9: at (3.051, 1.609, 1.419)
H10: at (0.363, 0.721, 1.572)
H11: at (-2.839, 1.184, -2.928)
S12: at (2.199, 1.738, 0.393)
C13: at (1.160, 0.363, 0.916)
H14: at (0.330, -2.631, -0.199)
C15: at (1.926, -0.706, 1.684)
C16: at (-1.665, 0.606, -1.278)
H17: at (1.311, -0.577, -0.997)
C18: at (0.545, -0.441, -0.229)

Bonds of each atom but hydrogen, with their lengths:
O1: C6 1.436, C15 1.353
C2: C16 1.206, C18 1.455
C4: H7 1.088, H8 1.089, H11 1.089, C16 1.459
O5: C15 1.194
C6: O1 1.436, H3 1.091, H14 1.085, C18 1.531
S12: H9 1.340, C13 1.801
C13: H10 1.093, S12 1.801, C15 1.523, C18 1.528
C15: O1 1.353, O5 1.194, C13 1.523
C16: C2 1.206, C4 1.459
C18: C2 1.455, C6 1.531, C13 1.528, H17 1.093

Double bond: O5=C15
Triple bond: C2#C16

SMILES: CC#C[C@@H]1COC(=O)[C@H]1S

Atoms in the order of the SMILES: C4, C16, C2, C18, C6, O1, C15, O5, C13, S12